Geometry and vibrations (computed, isolated molecules, Å, at the energy minimum)

O=C(NC1OCCO1)[C@H]1CN[C@]23CCN[C@H]2CS[C@@H]13, C12H19N3O3S:

Vibrational wavenumbers, cm⁻¹: 19, 40, 50, 72, 84, 107, 111, 151, 180, 206, 217, 254, 266, 310, 340, 383, 407, 414, 452, 475, 493, 536, 591, 608, 621, 638, 648, 671, 716, 773, 787, 810, 816, 842, 864, 890, 904, 907, 915, 961, 966, 970, 979, 989, 1013, 1019, 1026, 1048, 1075, 1084, 1100, 1106, 1116, 1133, 1149, 1154, 1169, 1186, 1192, 1222, 1228, 1236, 1241, 1246, 1248, 1263, 1266, 1277, 1294, 1316, 1330, 1338, 1342, 1358, 1377, 1390, 1391, 1401, 1427, 1428, 1441, 1473, 1474, 1520, 1526, 1529, 1530, 1533, 1753, 2990, 3036, 3038, 3045, 3055, 3057, 3065, 3069, 3089, 3097, 3108, 3118, 3130, 3131, 3133, 3147, 3528, 3532, 3620
Zero-point energy: 845.7 kJ/mol
Entropy at 298.15 K (vibrations below 60 cm^-1 counted as 60): 549.5 J/(mol K)
Rotational constants (GHz): 0.630, 0.253, 0.221

38
O=C(NC1OCCO1)[C@H]1CN[C@]23CCN[C@H]2CS[C@@H]13 C12H19N3O3S
O 0.22 -1.20 -2.40
C 0.92 -0.95 -1.44
N 1.22 -1.89 -0.50
C 0.60 -3.19 -0.52
O -0.72 -3.19 -0.04
C -0.62 -3.47 1.35
C 0.50 -4.49 1.37
O 1.36 -4.01 0.34
C 1.57 0.40 -1.18
C 1.24 1.45 -2.27
N 0.65 2.61 -1.56
C -0.04 2.02 -0.42
C -1.37 1.29 -0.78
C -2.41 1.84 0.19
N -1.85 3.14 0.55
C -0.43 2.91 0.76
C -0.07 2.11 2.06
S 0.45 0.40 1.61
C 1.09 1.13 0.08
H 1.77 -1.66 0.31
H 0.57 -3.56 -1.54
H -0.36 -2.57 1.91
H -1.58 -3.85 1.69
H 1.06 -4.51 2.30
H 0.14 -5.48 1.12
H 2.65 0.22 -1.11
H 2.14 1.76 -2.81
H 0.55 0.99 -2.98
H -0.00 3.10 -2.17
H -1.29 0.20 -0.71
H -1.63 1.54 -1.81
H -3.39 1.95 -0.26
H -2.50 1.17 1.06
H -2.30 3.54 1.37
H 0.12 3.85 0.75
H -0.92 2.03 2.74
H 0.75 2.59 2.58
H 1.89 1.80 0.38

O=C(NC1OCCO1)[C@H]1CN[C@@]23CCN[C@@H]2CS[C@H]13, C12H19N3O3S:

Vibrational wavenumbers, cm⁻¹: 20, 31, 35, 44, 70, 78, 113, 164, 190, 204, 210, 247, 257, 316, 334, 371, 400, 420, 463, 479, 533, 546, 552, 604, 632, 664, 666, 676, 712, 755, 796, 809, 833, 844, 859, 870, 899, 904, 917, 958, 965, 970, 979, 990, 1003, 1017, 1036, 1049, 1071, 1089, 1100, 1104, 1126, 1138, 1146, 1165, 1173, 1191, 1204, 1208, 1223, 1241, 1246, 1250, 1254, 1268, 1270, 1284, 1308, 1326, 1336, 1343, 1347, 1353, 1379, 1386, 1390, 1394, 1428, 1446, 1462, 1476, 1479, 1512, 1515, 1521, 1537, 1564, 1754, 2983, 3030, 3056, 3056, 3060, 3062, 3069, 3082, 3084, 3087, 3112, 3113, 3126, 3140, 3145, 3145, 3482, 3502, 3583
Zero-point energy: 845.8 kJ/mol
Entropy at 298.15 K (vibrations below 60 cm^-1 counted as 60): 555.8 J/(mol K)
Rotational constants (GHz): 0.758, 0.188, 0.166

38
O=C(NC1OCCO1)[C@H]1CN[C@@]23CCN[C@@H]2CS[C@H]13 C12H19N3O3S
O -1.95 1.29 -2.06
C -1.32 1.03 -1.06
N -0.69 1.98 -0.31
C -0.73 3.36 -0.62
O 0.57 3.83 -0.88
C 0.51 5.22 -0.59
C -0.38 5.25 0.65
O -1.21 4.11 0.48
C -1.20 -0.38 -0.52
C -1.36 -1.48 -1.62
N -0.18 -2.38 -1.55
C 0.24 -2.24 -0.16
C -0.69 -3.08 0.75
C 0.25 -3.92 1.63
N 1.53 -3.99 0.92
C 1.65 -2.68 0.29
C 2.13 -1.61 1.32
S 0.74 -0.48 1.74
C 0.17 -0.74 0.05
H -0.14 1.71 0.49
H -1.38 3.49 -1.49
H 1.52 5.58 -0.42
H 0.06 5.76 -1.42
H -0.99 6.14 0.71
H 0.20 5.14 1.56
H -1.97 -0.50 0.24
H -2.26 -2.06 -1.44
H -1.44 -1.03 -2.61
H 0.55 -2.00 -2.15
H -1.36 -2.46 1.35
H -1.29 -3.72 0.10
H 0.41 -3.42 2.59
H -0.13 -4.92 1.83
H 1.46 -4.68 0.19
H 2.36 -2.72 -0.54
H 2.48 -2.10 2.23
H 2.93 -1.01 0.91
H 0.93 -0.29 -0.60